Bond dissociation enthalpies, calculated (isolated molecules, 298.15 K, some bonds left out, from a machine-learned potential, ±0.02 eV):

C=Cc1cnoc1:

bond: radicals formed, bond dissociation enthalpy (eV)
C-C: vinyl radical ([CH]=C) + [c]1cnoc1, 5.397
C-H: C=Cc1[c]onc1 + hydrogen atom ([H]), 5.152
C-H: C=Cc1[c]noc1 + hydrogen atom ([H]), 5.060
C-H: [CH]=Cc1cnoc1 + hydrogen atom ([H]), 4.882
C-H: C=[C]c1cnoc1 + hydrogen atom ([H]), 4.591

C=Cc1cnoc1OC:

C-C: vinyl radical ([CH]=C) + COc1[c]cno1, 5.423
C-H: C=Cc1[c]noc1OC + hydrogen atom ([H]), 5.020
C-H: [CH]=Cc1cnoc1OC + hydrogen atom ([H]), 4.839
C-O: C=Cc1[c]onc1 + methoxy radical (C[O]), 4.742
C-H: C=[C]c1cnoc1OC + hydrogen atom ([H]), 4.612
C-H: [CH2]Oc1oncc1C=C + hydrogen atom ([H]), 4.307
C-O: C=Cc1cnoc1[O] + methyl radical ([CH3]), 2.125

C=Cc1cnsc1:

C-C: vinyl radical ([CH]=C) + [c]1cnsc1, 5.182
C-H: C=Cc1[c]snc1 + hydrogen atom ([H]), 5.084
C-H: [CH]=Cc1cnsc1 + hydrogen atom ([H]), 4.825
C-H: C=Cc1[c]nsc1 + hydrogen atom ([H]), 4.770

C=Cc1csnn1:

C-C: vinyl radical ([CH]=C) + [c]1csnn1, 5.256
C-H: C=Cc1[c]snn1 + hydrogen atom ([H]), 5.156
C-H: [CH]=Cc1csnn1 + hydrogen atom ([H]), 4.847

C=Cc1n[nH]c(C)n1:

C-C: vinyl radical ([CH]=C) + Cc1n[c]n[nH]1, 5.395
C-H: [CH]=Cc1n[nH]c(C)n1 + hydrogen atom ([H]), 4.886
C-H: C=[C]c1n[nH]c(C)n1 + hydrogen atom ([H]), 4.845
C-C: C=Cc1n[c][nH]n1 + methyl radical ([CH3]), 4.844
N-H: C=CC1=N[N]C(C)=N1 + hydrogen atom ([H]), 4.291
C-H: [CH2]c1nc(C=C)n[nH]1 + hydrogen atom ([H]), 3.998

C=Cc1nc(Br)no1:

C-C: vinyl radical ([CH]=C) + Brc1n[c]on1, 5.477
C-H: [CH]=Cc1nc(Br)no1 + hydrogen atom ([H]), 4.910
C-Br: C=Cc1n[c]no1 + bromine atom ([Br]), 3.645